Geometry (calculated, isolated molecules, Å, at the energy minimum):

C=C(C)/C=C/C(O)O, C6H10O2:

Rotational constants (GHz): 4.423, 0.981, 0.844

18
C=C(C)/C=C/C(O)O C6H10O2
C 0.263 -0.408 0.813
H -0.660 2.369 0.760
C -0.325 1.451 -2.293
H 0.282 0.852 -2.957
O 1.677 -2.227 0.290
H -0.615 -2.692 1.315
C -0.426 1.149 -0.990
C 0.296 -0.008 -0.464
H -0.846 2.299 -2.715
H -2.050 1.359 0.397
O 0.082 -2.511 1.953
H 2.101 -3.007 0.657
H -0.320 0.124 1.554
H -1.730 2.797 -0.579
C 0.978 -1.612 1.339
H 1.662 -1.331 2.142
C -1.265 1.966 -0.054
H 0.897 -0.570 -1.167

C=C(C)/C=C\C(O)O, C6H10O2:

Rotational constants (GHz): 3.988, 1.139, 1.007

18
C=C(C)/C=C\C(O)O C6H10O2
H -1.286 -0.456 1.335
H 2.632 1.355 2.132
H -1.140 -2.744 -1.551
C -0.724 -1.780 -1.834
H 1.118 -0.126 1.264
O 2.276 1.588 1.271
H -0.043 2.277 2.068
O 0.163 1.347 2.198
H -0.515 0.916 -1.963
H -1.298 -1.388 -2.675
C 0.506 1.314 -0.203
C -0.256 0.535 -0.980
H 0.297 -1.930 -2.187
C -0.752 -0.818 -0.681
C -1.228 -1.165 0.522
H 0.815 2.289 -0.563
C 1.026 0.954 1.151
H -1.592 -2.168 0.696

O=C(NC1CCCCC1)N[C@H]1CCCC[C@H]1Oc1ccccc1, C19H28N2O2:

Rotational constants (GHz): 0.395, 0.193, 0.151

51
O=C(NC1CCCCC1)N[C@H]1CCCC[C@H]1Oc1ccccc1 C19H28N2O2
C 1.052 0.985 1.652
H 2.261 -0.342 -2.279
C -0.209 -1.598 -1.936
H -3.560 -0.697 1.468
H -4.370 1.336 2.632
H -1.813 1.125 4.283
C -2.856 -0.046 1.988
H 3.111 -1.820 -4.081
H -3.096 2.299 4.523
H 0.913 -2.436 -5.118
H -2.675 3.259 2.280
C 3.636 0.619 0.649
H -4.009 0.080 3.803
C -2.188 0.867 0.967
C -2.581 1.704 3.768
C 3.252 0.009 1.841
N -0.496 -0.183 -2.102
C 1.422 1.587 0.451
H -0.826 2.528 0.904
H 3.953 -0.607 2.388
H -0.303 0.260 -2.983
H -1.190 3.280 3.225
C 0.953 -1.885 -4.177
C 2.275 -2.140 -3.460
C 2.717 1.402 -0.032
H 4.635 0.482 0.260
H -1.016 -2.025 -1.336
H 1.213 -2.902 -0.998
H 2.391 -3.217 -3.299
H -1.176 -2.085 -3.796
H 0.886 -0.825 -4.442
H -0.177 -3.369 -3.125
C -1.918 2.623 2.748
N -1.542 0.054 -0.046
H 1.168 -1.288 -0.290
H -2.944 1.467 0.459
C 1.973 0.191 2.341
H 2.995 1.876 -0.963
H 1.663 -0.266 3.270
C 1.133 -1.837 -1.234
H 0.729 2.179 -0.127
C -0.227 -2.291 -3.299
O -1.493 1.771 -1.539
H -0.988 -0.714 0.292
O -0.164 1.093 2.257
C 2.306 -1.422 -2.116
H 3.244 -1.616 -1.594
C -1.222 1.841 1.646
C -1.188 0.621 -1.245
H -2.093 -0.684 2.443
C -3.556 0.757 3.079

O=C(NC1CCCCC1)N[C@H]1CCCC[C@@H]1Oc1ccccc1, C19H28N2O2:

Rotational constants (GHz): 0.381, 0.114, 0.092

51
O=C(NC1CCCCC1)N[C@H]1CCCC[C@@H]1Oc1ccccc1 C19H28N2O2
C -3.172 1.659 2.221
H 1.538 -2.988 -3.040
C 2.133 2.105 3.486
C -1.125 1.076 0.887
H -2.035 -2.865 -1.881
H -3.020 0.101 0.720
C -0.992 2.817 2.674
H -1.374 1.861 0.165
H 5.210 3.420 1.550
H -2.080 1.595 4.072
H -0.561 -3.832 -1.805
H -2.827 3.150 3.754
C 2.050 2.345 2.117
H -0.352 3.263 3.435
H 1.346 -3.463 -5.459
H -0.013 0.885 2.692
H -4.082 1.260 2.671
C 0.878 -2.369 -3.659
C 0.462 -3.160 -4.896
C -1.166 -3.190 -2.454
H 0.629 0.176 0.268
N 0.095 -1.210 -1.669
H -2.166 -4.851 -3.403
C 4.449 2.810 3.466
H 1.284 1.745 4.045
H -0.962 -1.292 -3.420
C -0.260 1.681 1.979
H 3.074 3.004 0.363
H 0.240 -5.072 -3.940
C -0.375 -4.379 -4.522
H 5.376 2.990 3.991
C 3.164 2.823 1.425
H 1.440 -1.478 -3.939
H -3.484 2.409 1.490
H -2.155 -0.246 2.215
C -2.415 0.546 1.507
C -1.589 -3.973 -3.693
C -0.336 -1.966 -2.834
H -0.125 -2.511 -5.552
N -0.368 0.020 0.230
H 0.797 -1.650 -1.097
H -1.193 3.590 1.929
H -2.249 -3.348 -4.302
C -0.815 -0.426 -1.001
H -0.688 -4.911 -5.421
O 0.940 2.133 1.351
C 4.354 3.051 2.097
C 3.338 2.340 4.148
O -1.912 -0.146 -1.453
H 3.394 2.152 5.211
C -2.300 2.320 3.282

CO[C@H]1CNCO[C@@]1(C=O)NC(=O)c1ccccc1, C13H16N2O4:

Rotational constants (GHz): 0.789, 0.219, 0.210

35
CO[C@H]1CNCO[C@@]1(C=O)NC(=O)c1ccccc1 C13H16N2O4
H -3.406 0.027 1.350
H -1.318 -1.541 -2.052
H 4.492 -0.206 -0.423
H 2.355 -3.154 -0.324
N 0.433 0.490 0.577
C -3.705 3.385 0.939
C -0.399 -1.354 -2.613
C 2.135 -2.438 -1.115
H -4.450 4.167 0.906
C 1.483 -1.307 1.796
H -5.136 1.815 1.250
H 0.115 -2.153 -0.351
H -2.056 4.732 0.660
C 3.648 -0.859 -0.223
C -3.132 1.059 1.185
C -1.783 1.374 1.028
O 1.749 -2.474 1.924
H -0.352 2.962 0.755
H 1.422 -0.616 2.652
H -0.040 -2.300 -3.028
C -4.090 2.062 1.134
C -0.803 0.251 1.093
H -0.608 -0.669 -3.430
C -1.398 2.700 0.838
N 3.328 -1.639 -1.372
C 1.361 -0.602 0.438
H 0.541 1.215 -0.112
O 2.598 0.042 0.189
O -1.078 -0.828 1.602
O 0.573 -0.737 -1.795
C 0.963 -1.556 -0.701
C -2.359 3.704 0.796
H 1.874 -2.995 -2.014
H 3.159 -1.027 -2.160
H 3.884 -1.533 0.602

NCNC(=O)Cc1ccncc1, C8H11N3O:

Rotational constants (GHz): 1.864, 0.507, 0.468

23
NCNC(=O)Cc1ccncc1 C8H11N3O
H -2.753 2.075 -0.226
H -0.470 3.471 0.920
N -1.009 0.991 0.019
C 0.503 -3.012 1.020
C 1.880 -0.805 0.272
H 1.142 0.148 -2.133
C -1.880 2.092 0.420
H -1.042 3.609 -0.607
H -0.620 0.375 0.710
C -0.645 0.852 -1.275
N 1.579 -2.684 1.740
H 3.121 -1.341 1.942
C 0.754 -1.148 -0.473
H -0.237 -0.906 -2.358
H -0.825 -2.607 -0.617
O -1.039 1.608 -2.148
C 0.056 -2.286 -0.077
H -2.196 1.889 1.440
H 2.468 0.066 0.011
C 0.292 -0.302 -1.621
N -1.301 3.409 0.350
H -0.027 -3.901 1.337
C 2.247 -1.594 1.355